Computed bond lengths and angles of c1ccc2c(c1)ccc1conc12 (isolated molecules, atoms numbered as in the SMILES, hydrogens last)

bond: length (Å)
- C1:C2: 1.400
- C2:C3: 1.382
- C3:C4: 1.399
- C4:C5: 1.410
- C5:C6: 1.404
- C5:C7: 1.452
- C7:C8: 1.353
- C8:C9: 1.434
- C9:C10: 1.362
- C10:O11: 1.339
- O11:N12: 1.391
- N12:C13: 1.315
- C6:C1: 1.382
- C13:C9: 1.426
- C13:C4: 1.445

angle: value (degrees)
- C2-C1-C6: 120.3
- C1-C2-C3: 120.1
- C2-C3-C4: 119.9
- C3-C4-C5: 120.5
- C3-C4-C13: 123.1
- C5-C4-C13: 116.3
- C4-C5-C6: 118.4
- C4-C5-C7: 121.0
- C6-C5-C7: 120.6
- C5-C6-C1: 120.8
- C5-C7-C8: 122.6
- C7-C8-C9: 118.0
- C8-C9-C10: 136.1
- C8-C9-C13: 120.9